## Bond dissociation enthalpies (computed, gas phase, 298.15 K, machine-learned potential, ±2 kJ/mol)

### CC(=O)OC(CC1CC1)C(=O)NCC(C)C

| bond | radicals formed | bond dissociation enthalpy (kJ/mol) |
| --- | --- | --- |
| C-C | [CH3] + CC(C)CNC(=O)C(CC1CC1)O[C]=O | 394 |
| C-O | C[C]=O + CC(C)CNC(=O)C([O])CC1CC1 | 411 |
| C-O | CC([O])=O + CC(C)CNC(=O)[CH]CC1CC1 | 360 |
| C-C | CC(=O)O[CH]C(=O)NCC(C)C + [CH2]C1CC1 | 349 |
| C-C | [CH2]C(OC(C)=O)C(=O)NCC(C)C + [CH]1CC1 | 425 |
| C-C | CC(=O)O[CH]CC1CC1 + CC(C)CN[C]=O | 369 |
| C-N | CC(=O)OC([C]=O)CC1CC1 + CC(C)C[NH] | 419 |
| C-N | CC(=O)OC(CC1CC1)C([NH])=O + [CH2]C(C)C | 416 |
| C-C | [CH2]NC(=O)C(CC1CC1)OC(C)=O + C[CH]C | 348 |
| C-C | C[CH]CNC(=O)C(CC1CC1)OC(C)=O + [CH3] | 378 |
| C-H | [CH2]C(=O)OC(CC1CC1)C(=O)NCC(C)C + [H] | 412 |
| C-H | CC(=O)O[C](CC1CC1)C(=O)NCC(C)C + [H] | 398 |
| C-H | CC(=O)OC([CH]C1CC1)C(=O)NCC(C)C + [H] | 415 |
| C-H | CC(=O)OC(C[C]1CC1)C(=O)NCC(C)C + [H] | 445 |
| C-H | CC(=O)OC(CC1[CH]C1)C(=O)NCC(C)C + [H] | 456 |
| N-H | CC(=O)OC(CC1CC1)C(=O)[N]CC(C)C + [H] | 455 |
| C-H | CC(=O)OC(CC1CC1)C(=O)N[CH]C(C)C + [H] | 397 |
| C-H | C[C](C)CNC(=O)C(CC1CC1)OC(C)=O + [H] | 413 |
| C-H | [CH2]C(C)CNC(=O)C(CC1CC1)OC(C)=O + [H] | 426 |

### CC(=O)C1CC(CO)C(=O)O1

| bond | radicals formed | bond dissociation enthalpy (kJ/mol) |
| --- | --- | --- |
| C-C | [CH3] + O=[C]C1CC(CO)C(=O)O1 | 364 |
| C-C | C[C]=O + O=C1O[CH]CC1CO | 338 |
| C-C | CC(=O)C1C[CH]C(=O)O1 + [CH2]O | 350 |
| C-O | [CH2]C1CC(C(C)=O)OC1=O + [OH] | 404 |
| C-H | [CH2]C(=O)C1CC(CO)C(=O)O1 + [H] | 401 |
| C-H | CC(=O)[C]1CC(CO)C(=O)O1 + [H] | 362 |
| C-H | CC(=O)C1[CH]C(CO)C(=O)O1 + [H] | 419 |
| C-H | CC(=O)C1C[C](CO)C(=O)O1 + [H] | 391 |
| C-H | CC(=O)C1CC([CH]O)C(=O)O1 + [H] | 401 |
| O-H | CC(=O)C1CC(C[O])C(=O)O1 + [H] | 448 |